Distorted molecules, calculated positions (Å) and forces (meV/Å, ±9). Atoms in the order of the SMILES, hydrogens last

## C=C[C@H](OC/C=C\C)C(N)=O

Energy above the relaxed shape: 1379 meV

C1: at (0.973, 2.982, -1.110); force (120, 1722, -2675)
C2: at (0.778, 1.789, -1.622); force (-129, -1780, 4373)
C3: at (0.547, 0.557, -0.666); force (-1656, 955, -1485)
O4: at (0.580, 0.957, 0.691); force (-624, -1299, -159)
C5: at (-0.100, -0.038, 1.542); force (-2100, 4077, 287)
C6: at (-1.621, -0.011, 1.352); force (2611, 6303, 2700)
C7: at (-2.377, -0.890, 0.863); force (-3811, -4234, -1966)
C8: at (-1.973, -2.242, 0.351); force (1988, 812, -1352)
C9: at (1.545, -0.532, -1.051); force (185, 3508, 5106)
N10: at (2.534, -0.622, -0.084); force (712, -3953, -4273)
O11: at (1.383, -1.130, -2.033); force (248, -2769, -3628)
H12: at (1.144, 3.838, -1.797); force (-48, -657, 490)
H13: at (0.865, 3.238, -0.113); force (-47, 10, 1784)
H14: at (0.831, 1.486, -2.587); force (205, -347, -2901)
H15: at (-0.466, 0.128, -0.994); force (1084, 538, 774)
H16: at (0.174, -0.988, 1.352); force (1782, -2982, -450)
H17: at (0.120, 0.340, 2.551); force (80, -606, -312)
H18: at (-2.101, 0.987, 1.699); force (846, -1715, -567)
H19: at (-3.487, -0.754, 0.831); force (1077, 200, 49)
H20: at (-2.263, -2.387, -0.690); force (-566, -72, 164)
H21: at (-2.299, -3.024, 0.962); force (-986, -1181, 795)
H22: at (-0.879, -2.408, 0.275); force (-387, 463, 308)
H23: at (3.328, -1.220, -0.415); force (-951, 1177, 1132)
H24: at (2.582, 0.051, 0.592); force (367, 1830, 1805)

## Cc1ccc(CC(O)(O)C#N)cc1

Energy above the relaxed shape: 1096 meV

C1: at (1.580, -1.773, 3.078); force (-1520, 1047, -382)
C2: at (0.879, -0.854, 1.980); force (13072, -6460, -1084)
C3: at (1.763, -0.712, 0.799); force (-2299, 1045, 416)
C4: at (1.273, 0.089, -0.222); force (984, -657, 208)
C5: at (0.027, 0.707, -0.103); force (-874, 159, 597)
C6: at (-0.539, 1.542, -1.217); force (-15, 15, 21)
C7: at (-1.219, 0.669, -2.278); force (-20, -22, -12)
O8: at (-0.205, -0.023, -2.953); force (23, 0, 8)
O9: at (-2.167, -0.201, -1.740); force (-19, 14, -35)
C10: at (-1.965, 1.530, -3.233); force (1, 5, 3)
N11: at (-2.502, 2.225, -3.985); force (1, 2, -1)
C12: at (-0.710, 0.495, 1.061); force (-358, 809, -1191)
C13: at (-0.216, -0.313, 2.081); force (-8511, 3877, 1386)
H14: at (2.180, -2.593, 2.687); force (-173, 194, -347)
H15: at (2.218, -1.179, 3.734); force (-59, 86, -111)
H16: at (0.781, -2.193, 3.686); force (95, -152, 212)
H17: at (2.731, -1.183, 0.688); force (-171, -95, 370)
H18: at (1.853, 0.233, -1.123); force (-11, 32, -49)
H19: at (0.239, 2.119, -1.715); force (8, 5, 0)
H20: at (-1.285, 2.235, -0.831); force (8, -16, -3)
H21: at (-0.627, -0.641, -3.557); force (-7, -5, -1)
H22: at (-1.758, -0.617, -0.971); force (13, 10, 29)
H23: at (-1.676, 0.972, 1.175); force (21, 11, -45)
H24: at (-0.805, -0.463, 2.976); force (-189, 98, 10)

## Cc1c[nH]c2ccccc12

Energy above the relaxed shape: 4785 meV

C1: at (-1.157, -0.980, 2.373); force (-9337, 1640, -9955)
C2: at (-0.889, 0.117, 1.099); force (4383, -8936, 4334)
C3: at (-1.567, 1.139, 0.816); force (-4543, 4763, -400)
N4: at (-1.207, 1.611, -0.369); force (3293, 2472, -6452)
C5: at (-0.095, 0.910, -0.914); force (-721, -3581, 5256)
C6: at (0.743, 0.892, -1.945); force (3107, 3102, -3562)
C7: at (1.810, -0.060, -2.004); force (-1763, -65, -578)
C8: at (1.789, -1.179, -1.159); force (2606, -894, 75)
C9: at (1.031, -1.386, -0.005); force (-2087, 12341, -9445)
C10: at (0.213, -0.194, 0.110); force (-4174, 961, 677)
H11: at (-2.020, -0.545, 2.850); force (-232, -362, 521)
H12: at (-0.410, -0.965, 2.862); force (9630, -114, 6718)
H13: at (-1.383, -1.984, 1.899); force (229, 1244, 725)
H14: at (-2.458, 1.688, 1.151); force (525, -933, 843)
H15: at (-1.396, 2.508, -0.878); force (-281, -1266, 1561)
H16: at (0.856, 1.837, -2.626); force (-510, -1964, 852)
H17: at (2.527, -0.029, -2.859); force (-678, 36, 1009)
H18: at (2.670, -1.796, -1.299); force (-210, -524, -199)
H19: at (1.066, -1.983, 0.660); force (765, -7917, 8020)